## Isomers of C6H9F2NO2, calculated (gas phase, 298.15 K, from a machine-learned potential, ±0.2 kcal/mol)

isomer	relative enthalpy (kcal/mol)
NC[C@H]1COC(=O)[C@@H]1C(F)F	0.0
NC[C@H]1COC(=O)[C@H]1C(F)F	1.9